Distorted molecules: calculated positions (Å) and forces (eV/Å, ±0.009); atoms in the order of the SMILES, hydrogens last

**O=C1N[C@H](CCl)[C@H]1C1CCC1**

Energy above the relaxed shape: 0.615 eV

atom x y z Fx Fy Fz
O1 2.328 -0.001 1.243 0.065 0.081 -0.018
C2 1.691 -0.106 0.229 -0.376 -0.149 -0.574
N3 1.793 -0.940 -0.852 -1.110 -0.444 -0.476
C4 0.507 -0.523 -1.540 7.584 6.747 0.703
C5 0.869 0.168 -2.887 -1.043 -1.039 0.540
Cl6 1.366 -1.100 -4.046 0.063 0.001 -0.170
C7 0.443 0.578 -0.365 -0.737 -0.931 -0.098
C8 -0.815 0.476 0.463 0.060 0.195 0.189
C9 -1.161 -0.864 1.157 -0.037 0.022 0.008
C10 -1.680 -0.044 2.360 0.007 -0.006 -0.007
C11 -0.834 1.146 1.856 -0.026 -0.018 0.035
H12 2.393 -1.724 -1.044 0.056 -0.079 0.125
H13 -0.203 -1.167 -1.589 -4.450 -4.184 -0.256
H14 1.681 0.888 -2.839 -0.055 -0.156 0.388
H15 -0.024 0.637 -3.290 0.021 0.079 -0.159
H16 0.642 1.609 -0.661 -0.035 -0.110 -0.241
H17 -1.671 0.815 -0.126 0.014 0.000 -0.001
H18 -0.258 -1.413 1.423 0.029 -0.014 0.002
H19 -1.855 -1.534 0.654 0.000 -0.004 0.001
H20 -2.746 0.159 2.268 -0.003 -0.003 0.003
H21 -1.472 -0.426 3.355 -0.004 -0.003 0.006
H22 -1.255 2.146 1.930 -0.006 0.012 0.012
H23 0.163 1.133 2.294 -0.019 0.002 -0.013

**Cc1ccc(CSCCC#N)cc1**

Energy above the relaxed shape: 6.438 eV

atom x y z Fx Fy Fz
C1 -0.413 3.495 2.019 1.256 -2.587 3.657
C2 0.016 2.185 1.386 1.199 -2.482 0.296
C3 0.346 0.917 2.088 -4.741 10.982 9.717
C4 0.809 -0.168 1.748 2.879 -9.301 -2.933
C5 0.983 -0.193 0.335 2.078 -6.191 1.985
C6 1.426 -1.551 -0.255 2.219 0.300 -1.727
S7 0.256 -2.960 -0.020 0.315 0.707 -0.442
C8 -1.259 -2.279 -0.754 1.842 -1.404 -1.281
C9 -1.291 -2.348 -2.505 -4.250 -5.604 7.937
C10 -0.388 -1.681 -3.101 13.062 12.776 -7.940
N11 0.445 -0.738 -3.593 -6.905 -8.105 3.976
C12 0.894 0.869 -0.396 -1.662 1.410 -4.066
C13 0.306 2.029 0.058 -0.528 3.882 -0.560
H14 -1.045 3.912 1.365 -1.782 2.285 -2.653
H15 0.493 4.099 2.300 -1.187 -0.401 -0.301
H16 -1.120 3.340 2.925 1.625 0.029 -1.072
H17 0.168 1.079 3.375 0.340 -0.458 -3.560
H18 0.966 -1.178 2.397 -0.379 2.855 -1.549
H19 2.369 -1.927 0.313 -1.516 0.631 -0.941
H20 1.773 -1.399 -1.425 -1.048 -0.586 2.986
H21 -2.024 -2.876 -0.229 -0.201 0.572 -0.967
H22 -1.211 -1.261 -0.510 -0.632 1.448 0.424
H23 -2.233 -2.002 -2.550 -3.372 1.533 -1.078
H24 -1.372 -3.401 -2.566 0.436 -1.128 -0.882
H25 0.872 0.690 -1.468 0.654 0.338 -0.082
H26 0.134 2.911 -0.662 0.298 -1.497 1.057

**OOCc1ccco1**

Energy above the relaxed shape: 3.529 eV

atom x y z Fx Fy Fz
O1 1.898 1.834 0.469 -1.315 -0.032 -0.832
O2 0.484 2.182 0.721 -0.245 0.823 2.156
C3 -0.502 1.638 -0.120 17.511 -7.090 -7.291
C4 -0.374 0.117 -0.252 -2.645 2.439 3.169
C5 0.368 -0.780 -0.878 -4.436 -3.523 4.408
C6 -0.132 -2.113 -0.317 1.691 2.035 -1.197
C7 -0.984 -1.779 0.640 -0.620 -2.769 1.037
O8 -1.245 -0.536 0.806 1.874 3.832 -2.470
H9 1.995 0.973 0.901 -0.349 0.010 0.062
H10 -0.019 1.990 -1.350 -1.755 -0.839 3.090
H11 -1.300 1.982 -0.071 -12.839 5.819 1.860
H12 0.940 -0.763 -1.658 3.332 0.784 -4.151
H13 0.208 -3.080 -0.587 0.183 -0.502 -0.132
H14 -1.484 -2.367 1.362 -0.388 -0.988 0.292